Electron affinities of radicals, calculated (gas phase, 298.15 K, ±0.5 kcal/mol):

radical	anion	electron affinity (kcal/mol)
[CH2]C(=O)Nc1cc(Br)n[nH]1	[CH2-]C(=O)Nc1cc(Br)n[nH]1	57.5
CC(=O)[N]c1cc(Br)n[nH]1	CC(=O)[N-]c1cc(Br)n[nH]1	73.7
CC(=O)NC1=CC(Br)=N[N]1	CC(=O)Nc1cc(Br)n[n-]1	73.5
O=C[CH]Cc1cccs1	O=C[CH-]Cc1cccs1	47.1